**Reaction energies (computed, isolated molecules, 298.15 K, ±0.02 eV)**

reaction: type, heat of reaction (eV), Gibbs energy of reaction (eV), log10 K
- O=C(C[SiH3])[N+](=O)[O-] + 3 hydrogen ([H][H]) ⇌ NC(=O)C[SiH3] + 2 water (O): reduction of the nitro group with hydrogen, -5.428, -5.276, 89.2
- O=C(C[SiH3])[N+](=O)[O-] + methane (C) ⇌ CC[SiH3] + O=C[N+](=O)[O-]: exchange of groups with methane, 0.594, 0.509, -8.6
- O=C(C[SiH3])[N+](=O)[O-] + chlorine (ClCl) ⇌ O=C(C([SiH3])Cl)[N+](=O)[O-] + hydrogen chloride (Cl): chlorination of a saturated carbon, -0.923, -0.888, 15.0
- O=C(C[SiH3])[N+](=O)[O-] + methane (C) ⇌ CC(=O)[N+](=O)[O-] + C[SiH3]: exchange of groups with methane, 0.065, 0.014, -0.2
- O=C(C[SiH3])[N+](=O)[O-] + water (O) ⇌ O=C(O)C[SiH3] + O=[NH+][O-]: hydrolysis of the C(=O)-N bond, -0.365, -0.382, 6.5